**Vibrations of Nc1ccnc(Cc2ccccc2)c1, C12H12N2, computed (gas phase, harmonic)**

Harmonic vibrations (cm^-1): 15, 29, 60, 170, 218, 228, 265, 336, 347, 410, 426, 447, 468, 512, 535, 553, 594, 629, 671, 710, 749, 756, 805, 825, 837, 860, 876, 923, 935, 980, 985, 988, 1005, 1008, 1019, 1051, 1091, 1102, 1128, 1166, 1175, 1199, 1209, 1226, 1289, 1311, 1336, 1339, 1359, 1370, 1474, 1484, 1490, 1523, 1532, 1623, 1633, 1648, 1654, 1672, 3057, 3112, 3168, 3168, 3173, 3178, 3188, 3193, 3196, 3206, 3585, 3694
Zero-point energy: 563.3 kJ/mol
Entropy at 298.15 K (vibrations below 60 cm^-1 counted as 60): 445.6 J/(mol K)
Rotational constants (GHz): 1.447, 0.389, 0.357